## Electron affinities of radicals, computed (isolated molecules, 298.15 K, ±2 kJ/mol)

{"radical": "O=C[C](C=CCl)CCO", "anion": "O=C[C-](C=CCl)CCO", "electron_affinity_kj_per_mol": 235}